# Acidities (computed, isolated molecules, 298.15 K, ±0.6 kcal/mol)

## CSC(NC(C)=O)NC(=O)c1ccccc1

ion formed	atom	deprotonation enthalpy (kcal/mol)
CSC([N-]C(=O)c1ccccc1)NC(C)=O	N	336.7
CSC([N-]C(C)=O)NC(=O)c1ccccc1	N	340.0
[CH2-]C(=O)NC(NC(=O)c1ccccc1)SC	C	359.7

## CC(N)(O)c1ccc(Cl)cc1

ion formed	atom	deprotonation enthalpy (kcal/mol)
CC(N)([O-])c1ccc(Cl)cc1	O	359.4
CC([NH-])(O)c1ccc(Cl)cc1	N	372.9

## CC(CCN(C)C)OS(C)(=O)=O

ion formed	atom	deprotonation enthalpy (kcal/mol)
[CH2-]S(=O)(=O)OC(C)CCN(C)C	C	362.6

## C=CC(SC=CCO)C(N)=O

ion formed	atom	deprotonation enthalpy (kcal/mol)
C=C[C-](SC=CCO)C(N)=O	C	342.5
C=CC(SC=CCO)C([NH-])=O	N	344.3

## O=C(O)CNC(C(=O)O)c1ccc(Cl)cc1

ion formed	atom	deprotonation enthalpy (kcal/mol)
O=C([O-])CNC(C(=O)O)c1ccc(Cl)cc1	O	322.8
O=C(O)CNC(C(=O)[O-])c1ccc(Cl)cc1	O	323.2
O=C(O)CN[C-](C(=O)O)c1ccc(Cl)cc1	C	335.4
O=C(O)[CH-]NC(C(=O)O)c1ccc(Cl)cc1	C	357.7

## CN=C(Cc1ccc(F)cc1)S(C)=O

ion formed	atom	deprotonation enthalpy (kcal/mol)
[CH2-]S(=O)C(Cc1ccc(F)cc1)=NC	C	363.0